Heats of reaction (calculated, gas phase, 298.15 K, ±4 kJ/mol)

reaction: reaction enthalpy (kJ/mol) | Gibbs energy of reaction (kJ/mol)
- N#CC(Cc1ccc([N+](=O)[O-])cc1)OC(F)(F)F + ClCl (chlorine) = N#CC(Cl)(Cc1ccc([N+](=O)[O-])cc1)OC(F)(F)F + Cl (hydrogen chloride): -96.1 | -91.3
- N#CC(Cc1ccccc1)c1ccc(N)cc1 + O (water) = NC(=O)C(Cc1ccccc1)c1ccc(N)cc1: -75.9 | -28.2
- N#CC(Cc1cccs1)C(F)(F)F + O[N+](=O)[O-] (nitric acid) = N#CC(Cc1sccc1[N+](=O)[O-])C(F)(F)F + O (water): -121.6 | -112.8
- N#CC(Cl)C[SiH3] + ClCl (chlorine) = N#CC(Cl)C([SiH3])Cl + Cl (hydrogen chloride): -104.2 | -100.7